Heats of reaction, computed (gas phase, 298.15 K, ±1.7 to 5 kJ/mol)

reaction: type | heat of reaction (kJ/mol) | ΔG (kJ/mol) | log10 K
Cc1cccs1 (2-methylthiophene) + O[N+](=O)[O-] (nitric acid) ⇌ Cc1ccc([N+](=O)[O-])s1 + O (water): nitration of the aromatic ring with nitric acid | -114 | -109 | 19.1
Cc1cccs1 (2-methylthiophene) + ClCl (chlorine) ⇌ Cc1ccc(Cl)s1 + Cl (hydrogen chloride): chlorination of the aromatic ring | -107 | -105 | 18.4
Cc1cccs1 (2-methylthiophene) + ClCl (chlorine) ⇌ ClCc1cccs1 (2-chloromethylthiophene) + Cl (hydrogen chloride): chlorination of a saturated carbon | -111 | -108 | 19.0
Cc1cccs1 (2-methylthiophene) + O[N+](=O)[O-] (nitric acid) ⇌ Cc1cc([N+](=O)[O-])cs1 + O (water): nitration of the aromatic ring with nitric acid | -124 | -119 | 20.8
Cc1cccs1 (2-methylthiophene) + ClCl (chlorine) ⇌ Cc1cc(Cl)cs1 + Cl (hydrogen chloride): chlorination of the aromatic ring | -117 | -115 | 20.2
SCC=CCl + Br (hydrogen bromide) ⇌ SCCC(Cl)Br: addition of hydrogen bromide to the C=C bond | -61 | -15 | 2.6
SCC=CCl + BrBr (bromine) ⇌ SCC(Br)C(Cl)Br: addition of bromine to the C=C bond | -101 | -51 | 9.0
SCC=CCl + C=CC=C (1,3-butadiene) ⇌ SCC1CC=CCC1Cl: Diels-Alder reaction with 1,3-butadiene | -180 | -116 | 20.3
SCC=CCl + O (water) ⇌ OC(Cl)CCS: addition of water to the C=C bond | -60 | -10 | 1.7
SCC=CCl + Cl (hydrogen chloride) ⇌ SCCC(Cl)Cl: addition of hydrogen chloride to the C=C bond | -55 | -9 | 1.6
SCC=CCl + [H][H] (hydrogen) ⇌ SCCCCl: hydrogenation of the C=C bond | -126 | -89 | 15.6
SCC=CCl + C (methane) ⇌ CC=CCl + CS (methanethiol): exchange of groups with methane | 12 | 3 | -0.5
SCC=CCl + ClCl (chlorine) ⇌ SC(Cl)C=CCl + Cl (hydrogen chloride): chlorination of a saturated carbon | -110 | -107 | 18.8
O=C(NC(Cl)Cc1ccccc1)c1ccccc1 ⇌ O=C(NC=Cc1ccccc1)c1ccccc1 + Cl (hydrogen chloride): loss of hydrogen chloride | 50 | 4 | -0.7
O=C(NC(Cl)Cc1ccccc1)c1ccccc1 + ClCl (chlorine) ⇌ O=C(NC(Cl)Cc1ccc(Cl)cc1)c1ccccc1 + Cl (hydrogen chloride): chlorination of the aromatic ring | -118 | -116 | 20.3
O=C(NC(Cl)Cc1ccccc1)c1ccccc1 + O[N+](=O)[O-] (nitric acid) ⇌ O=C(NC(Cl)Cc1ccc([N+](=O)[O-])cc1)c1ccccc1 + O (water): nitration of the aromatic ring with nitric acid | -122 | -115 | 20.1
O=C(NC(Cl)Cc1ccccc1)c1ccccc1 + C (methane) ⇌ CC(Cl)NC(=O)c1ccccc1 + Cc1ccccc1 (toluene): exchange of groups with methane | 17 | 1 | -0.2
O=C(NC(Cl)Cc1ccccc1)c1ccccc1 + C (methane) ⇌ Cc1ccccc1 (toluene) + O=CNC(Cl)Cc1ccccc1: exchange of groups with methane | 40 | 25 | -4.4
O=C(NC(Cl)Cc1ccccc1)c1ccccc1 + ClCl (chlorine) ⇌ O=C(NC(Cl)Cc1ccccc1)c1ccccc1Cl + Cl (hydrogen chloride): chlorination of the aromatic ring | -112 | -108 | 18.9
O=C(NC(Cl)Cc1ccccc1)c1ccccc1 + O (water) ⇌ O=C(NC(O)Cc1ccccc1)c1ccccc1 + Cl (hydrogen chloride): exchange of chlorine for hydroxyl | 0 | 3 | -0.6
O=C(NC(Cl)Cc1ccccc1)c1ccccc1 + O[N+](=O)[O-] (nitric acid) ⇌ O=C(NC(Cl)Cc1ccccc1)c1ccc([N+](=O)[O-])cc1 + O (water): nitration of the aromatic ring with nitric acid | -119 | -113 | 19.8